Calculated positions (nm) and forces (kJ/mol/nm, ±9), distorted molecules. Atoms in the order of the SMILES, hydrogens last

# CC(C)(C)/C=N/C(=O)CCC#N

Energy above the relaxed shape: 501.3 kJ/mol

26
positions, forces
C -0.1792 -0.1205 0.2297 -1614 -4558 713
C -0.0966 -0.0183 0.1869 3128 7434 -3973
C -0.1747 0.1285 0.1935 -6200 -7782 2824
C 0.0405 0.0104 0.2553 -7279 6805 2185
C -0.0633 -0.0248 0.0266 -9565 -181 5065
N 0.0447 -0.0401 -0.0160 6938 81 -1414
C 0.0643 -0.0640 -0.1471 -2092 -2876 -1906
O 0.0092 -0.1660 -0.1945 1479 1992 104
C 0.1563 0.0291 -0.2179 -1629 227 -1563
C 0.1653 -0.0143 -0.3615 255 1484 -3208
C 0.2585 0.0721 -0.4613 -13842 -16665 12017
N 0.3167 0.1461 -0.5029 12334 15358 -9323
H -0.2021 -0.1043 0.3342 -444 -156 282
H -0.1165 -0.2155 0.2251 -1078 636 98
H -0.2742 -0.1352 0.1691 1121 224 721
H -0.1343 0.2025 0.1501 3439 5264 -2549
H -0.2183 0.1441 0.2984 1170 123 -1266
H -0.2775 0.1123 0.1333 1980 223 994
H 0.0201 0.0243 0.3676 185 183 -1407
H 0.0983 -0.0604 0.2526 6191 -7150 -868
H 0.0787 0.1047 0.2133 136 -603 297
H -0.1640 -0.0323 -0.0333 1683 344 463
H 0.1188 0.1318 -0.2143 464 -123 639
H 0.2436 0.0064 -0.1663 2006 647 792
H 0.0673 -0.0165 -0.4136 394 332 588
H 0.1916 -0.1158 -0.3629 846 -1261 -302

# CC(C)(C)CBOC(F)(F)F

Energy above the relaxed shape: 26.0 kJ/mol

23
positions, forces
C -0.1349 -0.0362 0.1248 -10 11 -23
C -0.0018 -0.0940 0.0769 -14 -14 -30
C 0.0727 -0.1539 0.1959 -13 -14 13
C -0.0278 -0.2040 -0.0258 20 -12 12
C 0.0835 0.0183 0.0155 12 28 12
B 0.0212 0.0978 -0.1028 -103 -158 4
O 0.0627 0.2286 -0.1181 -476 377 -290
C 0.0174 0.3037 -0.2207 -1751 191 52
F -0.1283 0.3179 -0.2178 3395 -326 -87
F 0.0506 0.2518 -0.3386 -516 200 353
F 0.0709 0.4242 -0.2120 -582 -325 -30
H -0.1187 0.0440 0.1969 -3 0 3
H -0.1954 -0.1132 0.1730 1 2 -1
H -0.1927 0.0041 0.0414 10 -3 19
H 0.1689 -0.1949 0.1647 8 -5 -2
H 0.0148 -0.2343 0.2415 7 11 -9
H 0.0914 -0.0782 0.2722 4 9 3
H -0.0823 -0.1664 -0.1123 -5 3 -3
H 0.0661 -0.2471 -0.0609 -7 4 0
H -0.0869 -0.2842 0.0186 3 8 -1
H 0.1767 -0.0255 -0.0233 -1 3 -1
H 0.1150 0.0881 0.0936 5 -4 -5
H -0.0563 0.0547 -0.1821 16 17 12

# O=C(COC(F)(F)F)OP(=O)(O)O

Energy above the relaxed shape: 574.6 kJ/mol

17
positions, forces
O 0.0895 -0.0456 0.1137 -4395 5475 -3901
C 0.0158 0.0393 0.0336 9174 -7191 1048
C -0.1213 0.0683 0.0471 -3056 -8229 -1054
O -0.1894 0.0277 0.1603 413 -721 2763
C -0.2557 -0.0927 0.1609 8513 -1498 3851
F -0.3492 -0.0966 0.0892 -7352 264 -3899
F -0.1744 -0.2041 0.1013 -750 2297 1951
F -0.2775 -0.1169 0.2919 -207 -242 -1816
O 0.0776 0.0605 -0.0994 -7251 2935 5128
P 0.2174 0.0318 -0.1436 -1552 -13410 -2228
O 0.1982 -0.1137 -0.2020 1610 4099 1581
O 0.3075 0.0439 -0.0266 3800 3353 -508
O 0.2438 0.1258 -0.2473 2224 5824 -5687
H -0.1882 0.0075 -0.0241 1987 1117 -819
H -0.1446 0.1570 0.0346 -1718 8326 -1351
H 0.2723 -0.0067 0.0393 -1317 -2317 3392
H 0.2514 0.1028 -0.3428 -123 -83 1548

# C/C(=C\CC(=O)O)C(C)C

Energy above the relaxed shape: 428.6 kJ/mol

24
positions, forces
C 0.1069 -0.1382 0.0372 177 3700 -600
C -0.0144 -0.0142 0.0042 977 -15500 1127
C 0.0130 0.0963 0.0337 -170 14234 1302
C 0.1363 0.1672 0.0558 -177 1371 4375
C 0.1652 0.2775 -0.0243 277 6145 -8836
O 0.0987 0.3213 -0.1280 1870 -2158 4619
O 0.2891 0.3475 -0.0084 -1951 -5918 5404
C -0.1423 -0.0804 -0.0079 -3603 1212 -2000
C -0.1957 -0.1852 0.0918 4508 -1051 302
C -0.1539 -0.1322 -0.1556 -2795 -3799 4175
H 0.1031 -0.1932 0.1332 -492 518 -650
H 0.0942 -0.1965 -0.0500 338 -1131 -514
H 0.2057 -0.0802 0.0309 -1220 -1232 57
H -0.0684 0.1775 0.0225 665 -1288 229
H 0.1345 0.2300 0.1566 -214 -1530 -1026
H 0.2204 0.1099 0.0662 2125 -1446 244
H 0.2970 0.4090 -0.0706 -159 3662 -4114
H -0.2150 0.0036 0.0027 95 -271 -362
H -0.1178 -0.2739 0.0802 -1565 1303 621
H -0.2888 -0.2262 0.0645 -1133 -9 -266
H -0.1897 -0.1493 0.1974 -263 -326 -869
H -0.0954 -0.2211 -0.1631 855 -581 -188
H -0.1290 -0.0686 -0.2256 1236 3338 -3232
H -0.2562 -0.1744 -0.1756 623 757 203

# OB(O)c1nccc(C2CCC2)n1

Energy above the relaxed shape: 764.9 kJ/mol

24
positions, forces
O -0.2669 -0.1875 -0.1409 -5864 -3166 -1846
B -0.1597 -0.2117 -0.1968 7592 -3928 -5727
O -0.1277 -0.3149 -0.3015 -24179 1704 10927
C -0.0277 -0.1377 -0.1549 5069 263 975
N 0.1060 -0.1700 -0.2091 -5417 -1676 -2125
C 0.2138 -0.1134 -0.1693 -16271 5545 10719
C 0.1956 -0.0259 -0.0616 4172 364 -1100
C 0.0777 0.0087 -0.0103 -463 -61 2085
C 0.0612 0.1061 0.1054 -1271 -2188 -1790
C -0.0372 0.2182 0.0785 2782 2719 3501
C -0.0649 0.2010 0.2390 -3402 4073 -3388
C -0.0235 0.0717 0.2315 6460 -5469 2218
N -0.0285 -0.0567 -0.0503 -3457 -205 -1151
H -0.2546 -0.1277 -0.0783 453 4144 4382
H -0.0582 -0.3138 -0.3290 22089 730 -8221
H 0.2782 -0.1387 -0.2153 15338 -4908 -9237
H 0.2898 0.0121 -0.0308 371 952 884
H 0.1567 0.1351 0.1195 2902 1409 1268
H 0.0055 0.3209 0.0509 -868 -1583 -168
H -0.1100 0.1745 0.0232 -2508 -410 -1693
H -0.0030 0.2618 0.2917 1745 1719 1338
H -0.1634 0.2194 0.2631 -2047 528 898
H -0.0800 -0.0109 0.2107 -2351 -1397 -727
H 0.0362 0.0314 0.3287 -878 843 -2021

# NCC(=O)CCC(=O)Cl

Energy above the relaxed shape: 140.3 kJ/mol

17
positions, forces
N -0.1303 -0.1154 0.2514 -4648 -4116 -5298
C -0.1254 -0.0243 0.1433 -870 1577 -561
C 0.0017 -0.0107 0.0682 134 2094 -643
O 0.0966 -0.0783 0.0921 1276 -1029 61
C 0.0163 0.1147 -0.0301 214 -3150 -655
C 0.1214 0.0747 -0.1387 -2363 721 -992
C 0.0728 -0.0362 -0.2306 -4493 -3904 2924
O -0.0358 -0.1064 -0.2073 5291 3569 -1756
Cl 0.1917 -0.0791 -0.3506 -509 -28 -95
H -0.1061 -0.2121 0.2095 -687 1868 998
H -0.0634 -0.1011 0.3090 5415 1393 4800
H -0.2044 -0.0427 0.0706 -124 -154 -6
H -0.1453 0.0794 0.1767 -119 -316 146
H 0.0505 0.1980 0.0256 247 803 531
H -0.0802 0.1327 -0.0759 -98 277 -55
H 0.2167 0.0505 -0.0977 659 -104 99
H 0.1251 0.1532 -0.2150 673 501 502